Calculated positions (Å), relaxed molecules. Atoms in no particular order

{"atoms": ["O", "C", "C", "H", "H", "O", "C", "C", "H", "C", "H", "C", "H", "O", "O", "H", "C", "H", "C", "H", "C"],
 "positions": [[2.967, -0.861, 0.643], [2.561, 0.265, 0.77], [-1.956, 0.728, -0.277], [0.812, -1.35, 2.013], [-2.794, -0.166, -3.338], [-1.466, -0.767, -1.862], [-0.153, -1.057, 0.128], [0.304, -0.553, 1.475], [0.794, 1.437, 0.745], [1.231, 0.65, 1.358], [-0.576, -0.278, 2.056], [-2.786, 0.978, -1.419], [-1.947, 1.265, 0.655], [3.28, 1.344, 0.406], [0.923, -3.06, -0.868], [1.431, 1.087, 2.339], [-2.452, 0.049, -2.343], [-3.533, 1.743, -1.528], [-1.18, -0.342, -0.603], [4.117, 1.008, 0.06], [0.421, -2.121, -0.412]]}

Bonds of each atom but hydrogen, with their lengths:
O1: C2 1.204
C2: O1 1.204, C10 1.504, O14 1.347
C3: C12 1.434, H13 1.076, C19 1.361
O6: C17 1.367, C19 1.359
C7: C8 1.509, C19 1.449, C21 1.324
C8: H4 1.088, C7 1.509, C10 1.523, H11 1.090
C10: C2 1.504, C8 1.523, H9 1.089, H16 1.092
C12: C3 1.434, C17 1.352, H18 1.075
O14: C2 1.347, H20 0.966
O15: C21 1.158
C17: H5 1.074, O6 1.367, C12 1.352
C19: C3 1.361, O6 1.359, C7 1.449
C21: C7 1.324, O15 1.158

Double bonds: O1=C2, C7=C21, O15=C21
Aromatic bonds: C3:C12, C3:C19, O6:C17, O6:C19, C12:C17

SMILES: O=C=C(CCC(=O)O)c1ccco1

Atoms in the order of the SMILES: O15, C21, C7, C8, C10, C2, O1, O14, C19, C3, C12, C17, O6


{"atoms": ["C", "H", "C", "P", "H", "H", "C", "H", "C", "H", "H", "O", "C", "H", "H", "H", "H", "C", "C", "H", "H", "H", "H", "H", "C", "H", "C", "N", "C", "H", "C", "C", "C", "H"],
 "positions": [[1.619, 1.329, 0.024], [-0.695, -1.489, -1.992], [1.279, -2.229, 0.003], [2.748, 0.073, 0.749], [3.595, 1.75, 2.259], [-2.213, 2.529, -3.765], [-0.159, -2.718, 0.227], [-0.156, -3.511, 0.977], [-0.892, -1.508, 0.801], [-2.783, 3.418, -2.484], [0.83, 1.63, 0.714], [-0.033, -0.135, 2.619], [-1.999, 0.675, 0.251], [2.216, 2.202, -0.236], [3.603, 0.16, 3.02], [1.162, 0.95, -0.89], [2.078, 1.064, 2.894], [3.018, 0.835, 2.396], [0.188, -0.859, 1.677], [1.346, -1.673, -0.935], [2.036, -1.833, 2.009], [-2.146, 0.807, 1.314], [1.997, -3.044, -0.054], [-0.623, -3.121, -0.671], [-1.366, -0.482, -0.212], [-2.917, 2.548, -0.239], [1.561, -1.291, 1.186], [-2.699, 2.499, -2.884], [-1.178, -0.611, -1.586], [-1.443, 0.248, -3.533], [-2.423, 1.664, -0.622], [-1.598, 0.377, -2.469], [-2.223, 1.53, -1.999], [-1.728, -1.782, 1.445]]}

Bonds of each atom but hydrogen, with their lengths:
C1: P4 1.838, H11 1.091, H14 1.089, H16 1.090
C3: C7 1.535, H20 1.092, H23 1.088, C27 1.536
P4: C1 1.838, C18 1.835, C27 1.860
C7: C3 1.535, H8 1.091, C9 1.527, H24 1.088
C9: C7 1.527, C19 1.535, C25 1.518, H34 1.090
O12: C19 1.208
C13: H22 1.081, C25 1.398, C31 1.386
C18: P4 1.835, H5 1.090, H15 1.090, H17 1.088
C19: C9 1.535, O12 1.208, C27 1.521
C25: C9 1.518, C13 1.398, C29 1.393
C27: C3 1.536, P4 1.860, C19 1.521, H21 1.094
N28: H6 1.007, H10 1.006, C33 1.396
C29: H2 1.081, C25 1.393, C32 1.390
C31: C13 1.386, H26 1.083, C33 1.398
C32: C29 1.390, H30 1.083, C33 1.393
C33: N28 1.396, C31 1.398, C32 1.393

Double bond: O12=C19
Aromatic bonds: C13:C25, C13:C31, C25:C29, C29:C32, C31:C33, C32:C33

C9 [C@H]: H34, C25, C19 anticlockwise seen from C7

SMILES: CP(C)[C@@H]1CC[C@H](c2ccc(N)cc2)C1=O

Atoms in the order of the SMILES: C1, P4, C18, C27, C3, C7, C9, C25, C29, C32, C33, N28, C31, C13, C19, O12


{"atoms": ["H", "H", "N", "C", "H", "N", "H", "H", "C", "H", "C", "C", "H", "C", "Cl"],
 "positions": [[1.875, -0.368, 1.631], [1.581, -0.089, -0.761], [-0.155, 0.056, 1.334], [-0.317, 0.429, 0.133], [0.463, 0.726, -1.85], [-0.285, -2.334, -1.937], [0.753, -1.275, 2.641], [-1.989, 1.579, 0.75], [0.534, -0.01, -1.052], [0.955, -1.721, 0.942], [-1.453, 1.358, -0.164], [0.913, -0.884, 1.642], [-2.122, 0.941, -0.914], [0.087, -1.307, -1.559], [-0.841, 2.901, -0.835]]}

Bonds of each atom but hydrogen, with their lengths:
N3: C4 1.268, C12 1.456
C4: N3 1.268, C9 1.524, C11 1.497
N6: C14 1.156
C9: H2 1.090, C4 1.524, H5 1.088, C14 1.463
C11: C4 1.497, H8 1.082, H13 1.088, Cl15 1.790
C12: H1 1.092, N3 1.456, H7 1.085, H10 1.092
C14: N6 1.156, C9 1.463
Cl15: C11 1.790

Double bond: N3=C4
Triple bond: N6#C14

N3=C4 E: C12 and C11 on opposite sides

SMILES: C/N=C(/CCl)CC#N

Atoms in the order of the SMILES: C12, N3, C4, C11, Cl15, C9, C14, N6


{"atoms": ["O", "O", "H", "H", "N", "O", "H", "O", "C"],
 "positions": [[-0.287, 1.596, -0.174], [0.022, -0.287, 0.985], [0.86, 0.139, -1.518], [-1.085, -0.568, -0.728], [-0.097, 1.105, 0.919], [0.015, 1.643, 1.978], [-0.203, -1.967, -0.026], [0.927, -0.74, -1.135], [-0.151, -0.919, -0.301]]}

Bonds of each atom but hydrogen, with their lengths:
O1: N5 1.213
O2: N5 1.399, C9 1.443
N5: O1 1.213, O2 1.399, O6 1.193
O6: N5 1.193
O8: H3 0.961, C9 1.375
C9: O2 1.443, H4 1.085, H7 1.085, O8 1.375

Double bond: N5=O6

SMILES: O=[N+]([O-])OCO

Atoms in the order of the SMILES: O6, N5, O1, O2, C9, O8